**Conformers, calculated (isolated molecules, atoms numbered as in the SMILES, hydrogens last, ±0.004 eV)**

CC(C)c1cccnc1P(C)C

conformer: shape | relative energy (eV)
- 1: C1-C2-C4-C5 64°; N8-C9-P10-C11 -104° | 0.000
- 2: C1-C2-C4-C5 62°; N8-C9-P10-C11 -50° | 0.012
- 3: C1-C2-C4-C5 -116°; N8-C9-P10-C11 -51° | 0.076

CC(C)c1ncccc1Br

conformer: shape; relative energy (eV)
- 1: C1-C2-C4-N5 -87°; 0.000
- 2: C1-C2-C4-N5 -116°; 0.116

CC(C)c1ncccc1C(=O)O

conformer: shape | relative energy (eV)
- 1: C1-C2-C4-N5 -84°; C8-C9-C10-O11 156°; C9-C10-O12-H23 177° | 0.000
- 2: C1-C2-C4-N5 -45°; C8-C9-C10-O11 30°; C9-C10-O12-H23 178° | 0.040
- 3: C1-C2-C4-N5 -139°; C8-C9-C10-O11 47°; C9-C10-O12-H23 178° | 0.179
- 4: C1-C2-C4-N5 -78°; C8-C9-C10-O11 133°; C9-C10-O12-H23 -9° | 0.225